## Calculated conformers (gas phase, atoms numbered as in the SMILES, hydrogens last, from a machine-learned potential, ±0.1 kcal/mol)

### COC(=O)c1cccc(C(=O)NCC(F)(F)F)c1

| conformer | shape | ΔE (kcal/mol) |
| --- | --- | --- |
| 1 | C1-O2-C3-O4 0°; O2-C3-C5-C6 -1°; C8-C9-C10-O11 -21°; C9-C10-N12-C13 -177°; C10-N12-C13-C14 102° | 0.00 |
| 2 | C1-O2-C3-O4 0°; O2-C3-C5-C6 -2°; C8-C9-C10-O11 10°; C9-C10-N12-C13 -179°; C10-N12-C13-C14 107° | 0.15 |
| 3 | C1-O2-C3-O4 -1°; O2-C3-C5-C6 -179°; C8-C9-C10-O11 22°; C9-C10-N12-C13 -177°; C10-N12-C13-C14 110° | 0.28 |
| 4 | C1-O2-C3-O4 0°; O2-C3-C5-C6 -179°; C8-C9-C10-O11 21°; C9-C10-N12-C13 176°; C10-N12-C13-C14 -103° | 0.32 |
| 5 | C1-O2-C3-O4 0°; O2-C3-C5-C6 178°; C8-C9-C10-O11 156°; C9-C10-N12-C13 -175°; C10-N12-C13-C14 101° | 0.78 |

### N#Cc1ccc(N[C@@H](C(N)=O)C(=O)O)cc1

| conformer | shape | ΔE (kcal/mol) |
| --- | --- | --- |
| 1 | C5-C6-N7-C8 -26°; C6-N7-C8-C9 95°; N7-C8-C9-N10 0°; C8-C9-N10-H21 5°; N7-C8-C12-O13 11°; hydrogen bond N7-H···O13 2.09 Å; hydrogen bond O14-H···O11 1.79 Å | 0.00 |
| 2 | C5-C6-N7-C8 -151°; C6-N7-C8-C9 141°; N7-C8-C9-N10 174°; C8-C9-N10-H21 -13°; N7-C8-C12-O13 172°; hydrogen bond N7-H···O11 2.03 Å; hydrogen bond N10-H···O13 2.12 Å | 0.88 |
| 3 | C5-C6-N7-C8 21°; C6-N7-C8-C9 -78°; N7-C8-C9-N10 -24°; C8-C9-N10-H21 -179°; N7-C8-C12-O13 28°; hydrogen bond O14-H···O11 1.68 Å | 3.23 |
| 4 | C5-C6-N7-C8 162°; C6-N7-C8-C9 82°; N7-C8-C9-N10 34°; C8-C9-N10-H21 -174°; N7-C8-C12-O13 3° | 3.90 |

### CSCC(=O)/C=C/C[N+](=O)[O-]

| conformer | shape | ΔE (kcal/mol) |
| --- | --- | --- |
| 1 | C1-S2-C3-C4 66°; S2-C3-C4-O5 -104°; C3-C4-C6-C7 175°; C6-C7-C8-N9 121°; C7-C8-N9-O10 64° | 0.00 |
| 2 | C1-S2-C3-C4 -64°; S2-C3-C4-O5 108°; C3-C4-C6-C7 178°; C6-C7-C8-N9 123°; C7-C8-N9-O10 62° | 0.13 |
| 3 | C1-S2-C3-C4 -68°; S2-C3-C4-O5 96°; C3-C4-C6-C7 2°; C6-C7-C8-N9 126°; C7-C8-N9-O10 44° | 0.34 |
| 4 | C1-S2-C3-C4 -67°; S2-C3-C4-O5 97°; C3-C4-C6-C7 0°; C6-C7-C8-N9 -125°; C7-C8-N9-O10 -56° | 0.72 |
| 5 | C1-S2-C3-C4 66°; S2-C3-C4-O5 -3°; C3-C4-C6-C7 -178°; C6-C7-C8-N9 1°; C7-C8-N9-O10 90° | 2.45 |